Electron affinities of radicals (computed, isolated molecules, 298.15 K, from a machine-learned potential, ±0.02 eV)

radical	anion	electron affinity (eV)
C1CSC2NC[N]C2C1	C1CSC2NC[N-]C2C1	1.114